Calculated positions (Å), molecules relaxed and distorted. Atoms in the order of the SMILES, hydrogens last

# F[C@H]1C=CCC[C@H]1C1CC1

Relaxed:
atom x y z
F1 2.135 -0.199 -0.922
C2 1.055 0.690 -0.768
C3 0.511 1.002 -2.126
C4 -0.649 0.509 -2.565
C5 -1.509 -0.421 -1.762
C6 -0.746 -1.021 -0.588
C7 0.025 0.064 0.156
C8 0.656 -0.437 1.426
C9 0.922 0.530 2.544
C10 -0.173 -0.496 2.675
H11 1.479 1.583 -0.305
H12 1.105 1.649 -2.759
H13 -1.002 0.789 -3.550
H14 -2.383 0.129 -1.398
H15 -1.898 -1.206 -2.412
H16 -1.428 -1.527 0.097
H17 -0.035 -1.766 -0.951
H18 -0.676 0.866 0.419
H19 1.384 -1.224 1.292
H20 0.625 1.558 2.395
H21 1.814 0.397 3.136
H22 -1.195 -0.148 2.609
H23 -0.018 -1.318 3.356

6.834 eV higher:
atom x y z
F1 1.991 -0.182 -0.977
C2 1.199 0.660 -0.797
C3 0.626 1.049 -1.951
C4 -0.648 0.564 -2.562
C5 -1.518 -0.385 -1.825
C6 -0.740 -1.100 -0.556
C7 0.072 0.071 0.270
C8 0.718 -0.286 1.362
C9 0.971 0.503 2.507
C10 -0.137 -0.515 2.668
H11 1.408 1.497 -0.378
H12 1.105 1.686 -2.798
H13 -1.043 0.842 -3.513
H14 -2.458 0.071 -1.431
H15 -1.919 -1.174 -2.403
H16 -1.407 -1.461 0.073
H17 -0.111 -1.624 -0.892
H18 -0.651 0.878 0.427
H19 1.440 -1.277 1.392
H20 0.563 1.518 2.354
H21 1.835 0.354 3.185
H22 -1.266 -0.114 2.505
H23 -0.037 -1.209 3.458

# CCN(C=O)CC1CCC1

Relaxed:
atom x y z
C1 0.937 2.254 1.015
C2 1.829 1.376 0.150
N3 1.098 0.670 -0.892
C4 0.748 1.348 -2.008
O5 0.989 2.525 -2.207
C6 0.766 -0.730 -0.722
C7 -0.268 -0.979 0.354
C8 -1.694 -0.429 0.135
C9 -2.242 -1.736 0.749
C10 -0.877 -2.396 0.453
H11 0.185 1.663 1.537
H12 1.537 2.778 1.759
H13 0.434 2.992 0.395
H14 2.580 1.995 -0.339
H15 2.341 0.626 0.752
H16 0.218 0.720 -2.739
H17 0.379 -1.095 -1.676
H18 1.679 -1.292 -0.505
H19 0.113 -0.667 1.330
H20 -1.920 -0.365 -0.931
H21 -1.960 0.514 0.607
H22 -3.125 -2.178 0.297
H23 -2.405 -1.632 1.820
H24 -0.464 -3.081 1.191
H25 -0.877 -2.883 -0.523

1.791 eV higher:
atom x y z
C1 1.087 2.032 1.202
C2 1.829 1.376 0.150
N3 1.098 0.670 -0.892
C4 0.748 1.348 -2.008
O5 0.989 2.525 -2.207
C6 0.766 -0.730 -0.722
C7 -0.268 -0.979 0.354
C8 -1.694 -0.429 0.135
C9 -2.242 -1.736 0.749
C10 -0.877 -2.396 0.453
H11 0.185 1.663 1.537
H12 1.537 2.778 1.759
H13 0.434 2.992 0.395
H14 2.580 1.995 -0.339
H15 2.341 0.626 0.752
H16 0.218 0.720 -2.739
H17 0.379 -1.095 -1.676
H18 1.679 -1.292 -0.505
H19 0.113 -0.667 1.330
H20 -1.920 -0.365 -0.931
H21 -1.960 0.514 0.607
H22 -3.125 -2.178 0.297
H23 -2.405 -1.632 1.820
H24 -0.464 -3.081 1.191
H25 -0.877 -2.883 -0.523

# NC[SiH2]B(O)O

Relaxed:
atom x y z
N1 -0.425 1.723 0.412
C2 0.400 1.210 -0.706
Si3 0.983 -0.534 -0.257
B4 -0.690 -1.522 0.358
O5 -0.866 -2.876 0.352
O6 -1.724 -0.778 0.807
H7 0.159 1.906 1.219
H8 -0.854 2.606 0.166
H9 1.224 1.875 -0.977
H10 -0.246 1.127 -1.582
H11 1.977 -0.414 0.839
H12 1.681 -1.142 -1.414
H13 -0.112 -3.353 0.007
H14 -1.507 0.173 0.776

2.113 eV higher:
atom x y z
N1 -0.456 1.615 0.443
C2 0.495 1.093 -0.810
Si3 1.004 -0.457 -0.240
B4 -0.696 -1.595 0.393
O5 -0.748 -2.980 0.416
O6 -1.697 -0.743 0.669
H7 0.172 1.927 1.225
H8 -0.938 2.500 0.009
H9 1.337 1.722 -1.103
H10 -0.386 0.994 -1.634
H11 1.907 -0.287 0.999
H12 1.512 -1.169 -1.398
H13 -0.141 -3.442 0.054
H14 -1.538 0.197 0.915

# C=CCC1CCCCC1

0.649 eV higher:
atom x y z
C1 -2.796 1.770 -0.364
C2 -1.718 1.829 0.367
C3 -0.288 1.504 0.021
C4 0.217 0.399 0.990
C5 1.754 0.176 0.641
C6 1.973 -0.468 -0.708
C7 1.213 -1.778 -0.793
C8 -0.289 -1.624 -0.566
C9 -0.521 -0.936 0.823
H10 -3.777 2.016 -0.070
H11 -2.669 1.426 -1.393
H12 -1.883 2.147 1.453
H13 -0.307 1.235 -0.990
H14 0.295 2.375 0.179
H15 0.195 0.707 1.994
H16 2.168 -0.504 1.430
H17 2.254 1.075 0.719
H18 3.025 -0.662 -0.886
H19 1.644 0.171 -1.504
H20 1.340 -2.292 -1.786
H21 1.602 -2.527 -0.142
H22 -0.702 -1.004 -1.296
H23 -0.838 -2.547 -0.612
H24 -0.178 -1.615 1.572
H25 -1.576 -0.764 0.955

Relaxed:
atom x y z
C1 -2.794 1.770 -0.379
C2 -1.745 1.837 0.438
C3 -0.342 1.482 0.057
C4 0.249 0.373 0.938
C5 1.734 0.152 0.640
C6 1.965 -0.504 -0.719
C7 1.197 -1.817 -0.828
C8 -0.289 -1.610 -0.553
C9 -0.510 -0.949 0.805
H10 -3.787 2.037 -0.047
H11 -2.684 1.449 -1.407
H12 -1.897 2.160 1.464
H13 -0.318 1.200 -0.996
H14 0.293 2.368 0.161
H15 0.159 0.712 1.976
H16 2.154 -0.496 1.415
H17 2.270 1.103 0.699
H18 3.032 -0.677 -0.868
H19 1.645 0.170 -1.517
H20 1.343 -2.264 -1.813
H21 1.598 -2.526 -0.097
H22 -0.722 -0.990 -1.343
H23 -0.817 -2.566 -0.588
H24 -0.160 -1.629 1.586
H25 -1.576 -0.788 0.978

# CC(C)NC(=S)NC(C)(C)C

Relaxed:
atom x y z
C1 1.367 -1.205 -2.665
C2 0.096 -1.580 -1.925
C3 -1.149 -1.340 -2.766
N4 0.046 -0.813 -0.686
C5 -0.591 -1.209 0.431
S6 -1.341 -2.702 0.577
N7 -0.606 -0.351 1.482
C8 -0.037 0.991 1.653
C9 -0.377 1.387 3.087
C10 -0.689 2.004 0.708
C11 1.485 0.987 1.505
H12 1.367 -0.143 -2.923
H13 1.440 -1.766 -3.595
H14 2.249 -1.417 -2.062
H15 0.128 -2.628 -1.630
H16 -2.040 -1.586 -2.192
H17 -1.202 -0.295 -3.078
H18 -1.129 -1.962 -3.660
H19 0.406 0.123 -0.727
H20 -1.093 -0.745 2.270
H21 -1.457 1.386 3.238
H22 -0.002 2.387 3.296
H23 0.076 0.693 3.794
H24 -0.501 1.793 -0.343
H25 -0.301 3.000 0.917
H26 -1.768 2.010 0.856
H27 1.877 1.974 1.751
H28 1.819 0.744 0.497
H29 1.925 0.259 2.184

7.372 eV higher:
atom x y z
C1 1.464 -1.175 -2.604
C2 0.035 -1.544 -1.914
C3 -1.051 -1.412 -2.690
N4 0.238 -0.903 -0.689
C5 -0.684 -1.217 0.422
S6 -1.460 -2.739 0.465
N7 -0.600 -0.312 1.497
C8 -0.059 0.871 1.604
C9 -0.466 1.377 3.183
C10 -0.696 1.895 0.573
C11 1.472 0.933 1.512
H12 1.300 -0.297 -2.945
H13 1.627 -1.793 -3.542
H14 2.265 -1.446 -1.990
H15 0.267 -2.729 -1.658
H16 -2.164 -1.573 -2.293
H17 -0.939 -0.265 -3.185
H18 -1.300 -1.969 -3.782
H19 0.480 0.250 -0.859
H20 -0.969 -0.842 2.200
H21 -1.410 1.543 3.314
H22 0.035 2.243 3.247
H23 0.116 0.468 3.886
H24 -0.387 1.890 -0.440
H25 -0.231 3.054 0.949
H26 -1.803 1.957 0.771
H27 1.950 2.086 1.830
H28 1.892 0.675 0.511
H29 1.829 0.217 2.406

# O=C(CC1CCC1)O/N=C/[C@H]1CO1

2.330 eV higher:
atom x y z
O1 1.518 0.496 0.310
C2 0.563 -0.083 -0.030
C3 -0.059 -1.218 0.537
C4 0.491 -1.739 1.770
C5 0.272 -0.829 3.033
C6 0.243 -2.114 3.919
C7 0.019 -2.851 2.630
O8 -0.254 0.425 -1.211
N9 0.353 1.511 -1.703
C10 -0.464 1.905 -2.715
C11 -0.105 3.200 -3.397
C12 -0.481 3.151 -4.734
O13 -1.267 3.969 -3.777
H14 0.099 -2.088 -0.222
H15 -1.182 -1.138 0.576
H16 1.644 -1.900 1.676
H17 -0.645 -0.356 3.016
H18 1.076 -0.140 3.377
H19 -0.524 -2.244 4.651
H20 1.184 -2.419 4.286
H21 -1.127 -3.045 2.348
H22 0.420 -3.827 2.464
H23 -1.389 1.331 -2.897
H24 0.737 3.706 -3.032
H25 -1.017 2.461 -5.338
H26 0.091 3.905 -5.483

Relaxed:
atom x y z
O1 1.527 0.507 0.348
C2 0.547 -0.043 -0.052
C3 -0.060 -1.309 0.493
C4 0.561 -1.718 1.806
C5 0.300 -0.848 3.056
C6 0.206 -2.150 3.883
C7 -0.064 -2.910 2.565
O8 -0.218 0.391 -1.109
N9 0.288 1.571 -1.692
C10 -0.476 1.920 -2.650
C11 -0.121 3.130 -3.406
C12 -0.499 3.246 -4.816
O13 -1.239 3.930 -3.809
H14 0.063 -2.087 -0.264
H15 -1.136 -1.154 0.603
H16 1.634 -1.866 1.685
H17 -0.671 -0.357 2.986
H18 1.053 -0.113 3.324
H19 -0.549 -2.205 4.662
H20 1.173 -2.420 4.304
H21 -1.134 -2.976 2.364
H22 0.385 -3.892 2.432
H23 -1.373 1.369 -2.918
H24 0.735 3.679 -3.038
H25 -1.024 2.429 -5.294
H26 0.094 3.879 -5.463